Relaxed molecules, computed positions (Å). Atoms in the order of the SMILES, hydrogens last

## C=CO[C@H](/C=C\C1CC1)C(F)F

Bonds of each atom but hydrogen, with their lengths:
C1: C2 1.333, H13 1.076, H14 1.078
C2: C1 1.333, O3 1.359, H15 1.080
O3: C2 1.359, C4 1.421
C4: O3 1.421, C5 1.496, C10 1.519, H16 1.093
C5: C4 1.496, C6 1.335, H17 1.082
C6: C5 1.335, C7 1.471, H18 1.086
C7: C6 1.471, C8 1.509, C9 1.512, H19 1.079
C8: C7 1.509, C9 1.494, H20 1.081, H21 1.079
C9: C7 1.512, C8 1.494, H22 1.079, H23 1.079
C10: C4 1.519, F11 1.356, F12 1.353, H24 1.089
F11: C10 1.356
F12: C10 1.353

C1: at (2.294, -1.286, -0.422)
C2: at (2.762, -0.679, 0.669)
O3: at (2.075, 0.060, 1.579)
C4: at (0.676, 0.195, 1.367)
C5: at (0.367, 1.189, 0.293)
C6: at (-0.520, 1.016, -0.690)
C7: at (-1.362, -0.165, -0.936)
C8: at (-2.690, 0.038, -1.623)
C9: at (-1.565, -0.602, -2.369)
C10: at (0.129, 0.619, 2.719)
F11: at (-1.225, 0.569, 2.678)
F12: at (0.483, 1.893, 3.007)
H13: at (2.989, -1.849, -1.021)
H14: at (1.268, -1.227, -0.749)
H15: at (3.803, -0.730, 0.952)
H16: at (0.246, -0.786, 1.151)
H17: at (0.924, 2.114, 0.355)
H18: at (-0.641, 1.823, -1.406)
H19: at (-1.338, -0.952, -0.198)
H20: at (-2.957, 1.053, -1.880)
H21: at (-3.512, -0.584, -1.305)
H22: at (-1.619, -1.662, -2.563)
H23: at (-1.068, -0.023, -3.132)
H24: at (0.483, -0.024, 3.523)

## FC(F)/C=C\[C@H]1C[C@H]1c1cccs1

Bonds of each atom but hydrogen, with their lengths:
F1: C2 1.365
C2: F1 1.365, F3 1.363, C4 1.483, H14 1.087
F3: C2 1.363
C4: C2 1.483, C5 1.335, H15 1.083
C5: C4 1.335, C6 1.470, H16 1.084
C6: C5 1.470, C7 1.511, C8 1.526, H17 1.079
C7: C6 1.511, C8 1.494, H18 1.079, H19 1.080
C8: C6 1.526, C7 1.494, C9 1.478, H20 1.082
C9: C8 1.478, C10 1.369, S13 1.722
C10: C9 1.369, C11 1.422, H21 1.079
C11: C10 1.422, C12 1.364, H22 1.079
C12: C11 1.364, S13 1.713, H23 1.078
S13: C9 1.722, C12 1.713

F1: at (3.183, 3.233, 0.858)
C2: at (2.651, 2.060, 1.310)
F3: at (3.636, 1.448, 2.027)
C4: at (2.251, 1.207, 0.165)
C5: at (1.004, 0.812, -0.103)
C6: at (-0.212, 1.124, 0.662)
C7: at (-1.490, 1.396, -0.096)
C8: at (-1.361, 0.120, 0.671)
C9: at (-1.248, -1.164, -0.053)
C10: at (-1.716, -1.488, -1.298)
C11: at (-1.413, -2.825, -1.676)
C12: at (-0.720, -3.494, -0.710)
S13: at (-0.429, -2.503, 0.656)
H14: at (1.848, 2.308, 1.999)
H15: at (3.067, 0.909, -0.481)
H16: at (0.851, 0.190, -0.978)
H17: at (-0.091, 1.671, 1.584)
H18: at (-2.150, 2.160, 0.286)
H19: at (-1.431, 1.336, -1.173)
H20: at (-1.894, 0.073, 1.611)
H21: at (-2.265, -0.793, -1.914)
H22: at (-1.700, -3.267, -2.618)
H23: at (-0.367, -4.512, -0.727)